Bonds broken and formed (calculated, isolated molecules, 298.15 K, bond dissociation enthalpies in kJ/mol, machine-learned potential, ±3 kJ/mol)

CCCSc1snc(F)c1SP(C)CBr + Br (hydrogen bromide) -> CBr (bromomethane) + CCSc1snc(F)c1SP(C)CBr; broken C-C in CCCSc1snc(F)c1SP(C)CBr 369, Br-H in Br (hydrogen bromide) 365; formed C-Br in CBr (bromomethane) 294, C-H in CCSc1snc(F)c1SP(C)CBr 418; ΔH 734 - 712 = 22 kJ/mol